Calculated positions (Å) and forces (meV/Å, ±9), distorted molecules. Atoms in the order of the SMILES, hydrogens last

## [N-]=[N+]=N/C=C\OC(F)(F)F

Energy above the relaxed shape: 302 meV

N1: at (2.466, 1.251, -1.281); force (-4510, 1107, 44)
N2: at (1.318, 1.523, -1.264); force (4198, -943, -98)
N3: at (0.163, 1.970, -1.381); force (349, -203, 137)
C4: at (-0.882, 1.331, -0.699); force (829, -2163, 984)
C5: at (-0.850, 0.193, 0.072); force (1379, 2917, -2159)
O6: at (0.365, -0.428, 0.297); force (-122, 337, -62)
C7: at (0.275, -1.570, 0.972); force (-113, -239, 1895)
F8: at (-0.341, -1.378, 2.198); force (803, -176, -1141)
F9: at (1.487, -2.056, 1.176); force (-305, 331, 23)
F10: at (-0.441, -2.473, 0.352); force (-444, -549, -450)
H11: at (-1.816, 1.772, -0.902); force (-811, 440, -14)
H12: at (-1.715, -0.146, 0.528); force (-1252, -857, 839)

## CO[C@](O)(CN)c1ccc(F)cc1

Energy above the relaxed shape: 2163 meV

C1: at (0.374, 1.579, -1.995); force (2181, -454, -964)
O2: at (0.803, 0.240, -1.668); force (-484, 746, 368)
C3: at (0.926, 0.049, -0.199); force (1502, -3242, -4927)
O4: at (1.859, 0.880, 0.245); force (-2209, 3311, 2389)
C5: at (1.550, -1.379, -0.217); force (-2072, -1818, 1909)
N6: at (2.877, -1.420, -0.722); force (428, 1546, -1756)
C7: at (-0.421, 0.049, 0.364); force (2766, 1492, 2282)
C8: at (-0.469, 0.604, 1.593); force (-4963, 1731, 4734)
C9: at (-1.767, 0.745, 2.378); force (2027, -5456, -10199)
C10: at (-2.870, 0.071, 1.671); force (3199, 2139, 2062)
F11: at (-3.990, 0.167, 2.336); force (-2043, -378, 257)
C12: at (-2.764, -0.527, 0.435); force (2180, 1279, 1707)
C13: at (-1.500, -0.506, -0.150); force (-3254, -1786, -3318)
H14: at (0.381, 1.603, -3.111); force (-401, 67, 924)
H15: at (1.167, 2.309, -1.666); force (-1041, -536, -66)
H16: at (-0.589, 1.768, -1.563); force (-515, 398, 84)
H17: at (2.696, 0.535, 0.097); force (2404, -1434, -684)
H18: at (1.519, -1.747, 0.875); force (306, 529, -1459)
H19: at (0.877, -2.084, -0.766); force (130, 734, 367)
H20: at (3.394, -2.213, -0.406); force (163, -333, -205)
H21: at (2.871, -1.295, -1.771); force (203, -500, 1860)
H22: at (0.323, 1.066, 2.091); force (1486, 415, 143)
H23: at (-1.919, 1.157, 3.234); force (-583, 2556, 5176)
H24: at (-3.575, -0.900, -0.063); force (-1857, -956, -1022)
H25: at (-1.504, -0.875, -1.180); force (446, -51, 340)

## COc1ccc([C@H]2C[C@@H]2/C=C/C#N)cc1

Energy above the relaxed shape: 287 meV

C1: at (-4.375, -2.644, 0.549); force (-27, -4, 1)
O2: at (-3.503, -1.926, 1.399); force (7, -4, -28)
C3: at (-2.329, -1.502, 0.862); force (268, 70, -179)
C4: at (-1.475, -0.822, 1.734); force (-23, 12, 39)
C5: at (-0.259, -0.348, 1.280); force (-122, -172, -291)
C6: at (0.144, -0.539, -0.048); force (-400, -638, -1524)
C7: at (1.468, -0.035, -0.502); force (88, 103, 90)
C8: at (1.661, 0.506, -1.879); force (30, -28, 11)
C9: at (1.657, 1.460, -0.704); force (17, -9, -15)
C10: at (2.913, 2.074, -0.281); force (14, 47, 18)
C11: at (3.009, 3.309, 0.233); force (-2, -27, -8)
C12: at (4.261, 3.857, 0.645); force (26, 3, 0)
N13: at (5.272, 4.312, 0.985); force (-15, -4, -4)
C14: at (-0.693, -1.232, -0.982); force (-1806, 1083, 6612)
C15: at (-1.949, -1.703, -0.460); force (1080, 199, -1167)
H16: at (-5.240, -2.897, 1.152); force (7, 0, -3)
H17: at (-3.904, -3.558, 0.184); force (0, -5, -8)
H18: at (-4.689, -2.035, -0.300); force (2, 0, 1)
H19: at (-1.789, -0.676, 2.758); force (6, -1, -17)
H20: at (0.396, 0.179, 1.962); force (17, 4, -41)
H21: at (2.326, -0.536, -0.071); force (26, 4, 2)
H22: at (0.804, 0.546, -2.533); force (-10, 17, -2)
H23: at (2.607, 0.330, -2.372); force (-11, 3, 9)
H24: at (0.767, 2.062, -0.582); force (-11, 3, 3)
H25: at (3.815, 1.480, -0.387); force (0, -6, -3)
H26: at (2.139, 3.938, 0.356); force (-12, 2, 1)
H27: at (-0.424, -1.387, -1.928); force (1002, -588, -3563)
H28: at (-2.589, -2.227, -1.152); force (-153, -62, 61)

## CC(=N)OCP(C)C

Energy above the relaxed shape: 346 meV

C1: at (-0.841, -1.639, -2.123); force (125, 249, 193)
C2: at (-0.868, -1.588, -0.627); force (862, 1643, 570)
N3: at (-1.350, -2.433, 0.188); force (435, 800, -180)
O4: at (-0.217, -0.345, -0.144); force (-1869, -3651, -2321)
C5: at (-0.235, -0.288, 1.235); force (305, 686, 1214)
P6: at (0.623, 1.267, 1.706); force (132, 250, 514)
C7: at (-0.250, 2.454, 0.613); force (6, -4, -11)
C8: at (2.178, 1.057, 0.754); force (-13, -25, -20)
H9: at (0.189, -1.623, -2.474); force (11, 13, -7)
H10: at (-1.344, -0.765, -2.531); force (6, 10, -7)
H11: at (-1.330, -2.539, -2.486); force (-4, -3, 42)
H12: at (-1.750, -3.213, -0.324); force (13, 27, -15)
H13: at (0.276, -1.138, 1.690); force (35, -26, 0)
H14: at (-1.253, -0.279, 1.630); force (-38, 16, 8)
H15: at (-1.277, 2.578, 0.954); force (-4, -3, -1)
H16: at (-0.251, 2.125, -0.425); force (-12, 11, -2)
H17: at (0.245, 3.422, 0.684); force (-1, -9, 12)
H18: at (1.984, 0.832, -0.294); force (16, -2, 0)
H19: at (2.766, 0.251, 1.193); force (0, 4, -4)
H20: at (2.762, 1.973, 0.824); force (-4, 13, 17)

## N[C@H]1C=C1Cc1ccccc1

Energy above the relaxed shape: 6115 meV

N1: at (-0.425, -2.295, 2.271); force (2387, 1229, -1606)
C2: at (-0.152, -2.264, 0.728); force (6127, -1073, 6895)
C3: at (-1.150, -2.796, -0.067); force (-2983, -309, -4749)
C4: at (-0.986, -1.429, 0.055); force (-3775, -4232, -3185)
C5: at (-1.554, -0.216, -0.372); force (3492, 4738, 6426)
C6: at (-0.298, 0.765, -0.486); force (2047, 2587, 820)
C7: at (0.686, 1.025, 0.664); force (-6295, -1702, -6207)
C8: at (1.612, 1.979, 0.344); force (1494, -6480, 14927)
C9: at (1.767, 2.541, -0.688); force (3038, 8544, -16467)
C10: at (0.920, 2.428, -1.929); force (1846, -1518, 9450)
C11: at (-0.039, 1.582, -1.703); force (-5517, -4372, 327)
H12: at (-0.131, -3.111, 2.727); force (1347, -1373, 362)
H13: at (-1.371, -2.344, 2.456); force (-2679, 387, -210)
H14: at (1.034, -2.222, 0.628); force (-2323, -418, -43)
H15: at (-1.679, -3.698, -0.766); force (1785, 2751, 2468)
H16: at (-2.151, 0.216, 0.608); force (1018, -842, -2437)
H17: at (-2.142, -0.222, -1.162); force (-2562, -205, -3615)
H18: at (0.323, 0.443, 1.444); force (845, -464, 2262)
H19: at (2.374, 1.999, 1.199); force (-674, 783, -1326)
H20: at (2.654, 3.163, -1.031); force (-781, -646, 1548)
H21: at (1.202, 2.724, -2.785); force (1778, 2756, -5901)
H22: at (-0.783, 1.410, -2.504); force (388, -145, 263)

## Fc1ccc(-c2cc(C3CC3)n[nH]2)cc1

Energy above the relaxed shape: 1072 meV

F1: at (-1.671, -1.159, -5.540); force (11, 10, 24)
C2: at (-1.249, -0.907, -4.291); force (-12, -2, -2)
C3: at (0.106, -0.761, -4.059); force (-24, 0, -31)
C4: at (0.533, -0.501, -2.763); force (21, 14, 35)
C5: at (-0.382, -0.398, -1.712); force (51, -54, -78)
C6: at (0.059, -0.138, -0.343); force (-573, 305, 260)
C7: at (-0.561, 0.495, 0.717); force (1731, -889, -211)
C8: at (0.494, 0.352, 1.739); force (-12184, 7433, 5469)
C9: at (0.196, 0.963, 3.145); force (1396, -1032, -1176)
C10: at (1.381, 1.567, 3.858); force (-108, 11, 77)
C11: at (0.840, 0.244, 4.304); force (-62, 79, 64)
N12: at (1.473, -0.205, 1.417); force (8509, -4921, -3021)
N13: at (1.270, -0.527, 0.124); force (1037, -866, -1378)
C14: at (-1.744, -0.551, -1.988); force (33, 9, 59)
C15: at (-2.187, -0.802, -3.278); force (21, -4, -37)
H16: at (0.802, -0.837, -4.881); force (1, -2, -1)
H17: at (1.588, -0.350, -2.579); force (-17, -9, 2)
H18: at (-1.527, 0.969, 0.713); force (133, 47, 288)
H19: at (-0.766, 1.419, 3.329); force (-23, -122, -391)
H20: at (1.201, 2.429, 4.482); force (32, -5, 11)
H21: at (2.312, 1.561, 3.314); force (36, 25, 1)
H22: at (0.292, 0.200, 5.232); force (33, 4, 28)
H23: at (1.414, -0.634, 4.051); force (3, -22, 28)
H24: at (1.952, -1.087, -0.350); force (-47, -5, -6)
H25: at (-2.458, -0.489, -1.179); force (12, -4, -9)
H26: at (-3.235, -0.927, -3.504); force (-11, -1, -1)

## C=CCOC(=O)CO[N+](=O)[O-]

Energy above the relaxed shape: 349 meV

C1: at (-1.160, 3.021, -1.090); force (1530, -1228, -1359)
C2: at (-0.937, 1.684, -0.981); force (-2523, 1235, 1359)
C3: at (-1.646, 0.888, 0.137); force (1502, 1133, -522)
O4: at (-0.600, 0.288, 0.935); force (57, -653, 204)
C5: at (-0.111, -0.847, 0.446); force (300, -1228, -476)
O6: at (-0.428, -1.409, -0.580); force (-130, 747, 537)
C7: at (0.942, -1.449, 1.378); force (-1288, 291, 1379)
O8: at (1.552, -2.599, 0.840); force (-502, -267, 393)
N9: at (2.357, -2.334, -0.244); force (1191, -297, -1324)
O10: at (2.769, -3.356, -0.777); force (-557, 1651, 672)
O11: at (2.590, -1.162, -0.513); force (-254, -1282, 197)
H12: at (-1.692, 3.573, -0.340); force (-210, 146, 85)
H13: at (-0.703, 3.554, -1.965); force (-606, -350, 1106)
H14: at (-0.444, 1.097, -1.713); force (556, -254, -546)
H15: at (-2.169, 1.527, 0.842); force (-39, 150, -181)
H16: at (-2.295, 0.116, -0.227); force (-242, -339, -325)
H17: at (1.666, -0.676, 1.596); force (162, 0, 322)
H18: at (0.405, -1.812, 2.335); force (1054, 548, -1522)

## C[S@](=O)[C@@H](CO)N=O

Energy above the relaxed shape: 3486 meV

C1: at (0.583, 0.513, 2.030); force (5329, 4920, -4268)
S2: at (-0.636, 0.038, 1.017); force (-5706, -5694, 4226)
O3: at (-0.710, -1.551, 1.212); force (202, 2839, -464)
C4: at (-0.093, 0.232, -0.483); force (2517, 3184, -5106)
C5: at (-0.648, -0.677, -1.566); force (1557, 1214, 484)
O6: at (0.046, -1.793, -1.585); force (1907, -6460, 4027)
N7: at (-0.595, 1.639, -0.851); force (-540, 265, -371)
O8: at (0.188, 2.530, -0.692); force (352, -138, 88)
H9: at (0.938, 1.824, 1.619); force (-1244, -3770, 1344)
H10: at (1.488, -0.021, 1.739); force (79, -158, 112)
H11: at (0.510, 0.512, 3.026); force (-1235, -29, 3541)
H12: at (0.974, 0.254, -0.563); force (845, -119, 2)
H13: at (-0.572, -0.412, -2.586); force (101, 2012, -860)
H14: at (-1.603, -0.841, -1.368); force (-4590, -521, 842)
H15: at (-0.098, -2.341, -0.616); force (426, 2453, -3599)